## Isomers (calculated, isolated molecules, 298.15 K)

### C6H4N2O2S (±0.02 eV)

{"isomer": "COC(=O)c1csnc1C#N", "delta_h_relative_to_the_lowest_isomer_listed_ev": 0.000}
{"isomer": "C#Cc1noc(C(=O)SC)n1", "delta_h_relative_to_the_lowest_isomer_listed_ev": 2.638}

### C10H14 (±0.02 eV)

{"isomer": "C=CC[C@H]1C=C[C@H](C)C=C1", "delta_h_relative_to_the_lowest_isomer_listed_ev": 0.480}
{"isomer": "C#C[C@@H]1CC[C@H](CC=C)C1", "delta_h_relative_to_the_lowest_isomer_listed_ev": 1.353}
{"isomer": "CCC1=C[C@@H]2C=CC[C@H]1C2", "delta_h_relative_to_the_lowest_isomer_listed_ev": 0.000}
{"isomer": "C=C(/C=C/C#CC)C(C)C", "delta_h_relative_to_the_lowest_isomer_listed_ev": 1.433}
{"isomer": "C=CCC1=CCC[C@@H]1C=C", "delta_h_relative_to_the_lowest_isomer_listed_ev": 0.682}
{"isomer": "C=C(C)C=C=CCC1CC1", "delta_h_relative_to_the_lowest_isomer_listed_ev": 1.915}

### C9H10FN (±0.009 eV)

{"isomer": "F[C@@H]1CC[C@@H]1c1ccncc1", "delta_h_relative_to_the_lowest_isomer_listed_ev": 0.110}
{"isomer": "F[C@@H]1CC[C@H]1c1ccncc1", "delta_h_relative_to_the_lowest_isomer_listed_ev": 0.000}

### C15H24FN3O3S (±0.014 eV)

{"isomer": "CC(C)(CS(=O)(=O)Nc1nnccc1CCO)[C@@H]1CCC[C@@H]1F", "delta_h_relative_to_the_lowest_isomer_listed_ev": 0.000}
{"isomer": "CC(C)(CS(=O)(=O)Nc1nnccc1CCO)[C@@H]1CCC[C@H]1F", "delta_h_relative_to_the_lowest_isomer_listed_ev": 0.018}

### C6H11F2NS (±0.02 eV)

{"isomer": "CN[C@@]1(C(F)F)CCCS1", "delta_h_relative_to_the_lowest_isomer_listed_ev": 0.409}
{"isomer": "CS/C=C/N(C)CC(F)F", "delta_h_relative_to_the_lowest_isomer_listed_ev": 1.261}
{"isomer": "CS[C@@]1(C(F)F)CC[C@H]1N", "delta_h_relative_to_the_lowest_isomer_listed_ev": 0.964}
{"isomer": "NCC(F)(F)[C@@H]1CCCS1", "delta_h_relative_to_the_lowest_isomer_listed_ev": 0.000}

### C8H14O2 (±0.009 eV)

{"isomer": "C1COC[C@@H]2OCC[C@@H]2C1", "delta_h_relative_to_the_lowest_isomer_listed_ev": 0.000}
{"isomer": "C1COC[C@@H]2OCC[C@H]2C1", "delta_h_relative_to_the_lowest_isomer_listed_ev": 0.055}

### C5H6F2O2 (±0.018 eV)

{"isomer": "C#CCC(O)(O)C(F)F", "delta_h_relative_to_the_lowest_isomer_listed_ev": 1.142}
{"isomer": "O=C(/C=C/CO)C(F)F", "delta_h_relative_to_the_lowest_isomer_listed_ev": 0.662}
{"isomer": "O=CC/C(O)=C/C(F)F", "delta_h_relative_to_the_lowest_isomer_listed_ev": 0.350}
{"isomer": "C=CC(=O)OCC(F)F", "delta_h_relative_to_the_lowest_isomer_listed_ev": 0.000}

### C11H12O (±0.01 eV)

{"isomer": "C=C(C)[C@@H]1O[C@H]1c1ccccc1", "delta_h_relative_to_the_lowest_isomer_listed_ev": 0.000}
{"isomer": "C=C(C)[C@@H]1O[C@@H]1c1ccccc1", "delta_h_relative_to_the_lowest_isomer_listed_ev": 0.041}